One bond to hydrogen stretched or pressed, calculated positions (Å) and forces (eV/Å, ±0.009). Atoms in the order of the SMILES, hydrogens last

molecule,bond,relaxed length (Å),length (Å),"force on H, away from its neighbour (eV/Å)",energy above the relaxed shape (eV)
CCCC(=O)SCC#N,C1–H11,1.088,1.306,-3.975,0.530
CC(=O)NCC(=O)/C=C(\O)c1ccco1,C1–H17,1.087,1.000,3.768,0.151
C#CCC(=O)CO[N+](=O)[O-],C3–H12,1.093,1.421,-4.333,0.966
N#Cc1ccc(COC(=O)CCl)cc1,C7–H17,1.087,1.001,3.758,0.150
C=C(C)/C=C(/O)Cc1ccc(C#N)cc1,O6–H22,0.961,1.153,-5.153,0.616
CN(C)NC(=S)NCCO,C9–H22,1.091,1.309,-3.820,0.512
CS/C=C\C[N+](=O)[O-],C4–H13,1.081,1.188,-2.804,0.167
NC/C=C/COO,C5–H15,1.090,1.002,3.730,0.150

CCCC(=O)SCC#N:

{"atoms": ["C", "C", "C", "C", "O", "S", "C", "C", "N", "H", "H", "H", "H", "H", "H", "H", "H", "H"],
 "positions": [[0.873, 1.503, -1.549], [-0.118, 0.495, -2.114], [-0.085, -0.833, -1.361], [-0.565, -0.669, 0.06], [-1.562, -0.072, 0.373], [0.493, -1.476, 1.25], [-0.417, -1.051, 2.752], [0.125, 0.134, 3.408], [0.563, 1.067, 3.93], [0.649, 1.735, -0.507], [0.836, 2.622, -2.221], [1.891, 1.118, -1.595], [-1.131, 0.895, -2.067], [0.104, 0.299, -3.162], [0.919, -1.26, -1.363], [-0.755, -1.558, -1.829], [-1.449, -0.861, 2.455], [-0.375, -1.901, 3.426]],
 "forces": [[-0.151, 2.875, -1.774], [-0.076, 0.189, -0.09], [0.068, 0.005, 0.029], [-0.005, -0.01, 0.014], [-0.008, 0.011, 0.001], [0.008, -0.003, 0.003], [-0.009, 0.022, -0.013], [-0.005, -0.027, -0.006], [0.007, 0.021, 0.005], [-0.02, 0.175, -0.099], [0.129, -3.396, 2.062], [0.022, 0.157, -0.111], [0.035, -0.012, -0.006], [0.005, -0.008, -0.023], [-0.01, -0.01, 0.003], [0.004, 0.026, -0.009], [0.003, -0.007, -0.001], [0.004, -0.011, 0.015]]}

CC(=O)NCC(=O)/C=C(\O)c1ccco1:

{"atoms": ["C", "C", "O", "N", "C", "C", "O", "C", "C", "O", "C", "C", "C", "C", "O", "H", "H", "H", "H", "H", "H", "H", "H", "H", "H", "H"],
 "positions": [[-2.124, 4.933, 0.541], [-1.674, 3.828, -0.381], [-1.747, 3.919, -1.596], [-1.186, 2.719, 0.223], [-0.734, 1.599, -0.55], [-0.217, 0.516, 0.364], [-0.238, 0.686, 1.593], [0.282, -0.683, -0.247], [0.765, -1.697, 0.529], [0.801, -1.644, 1.854], [1.285, -2.933, -0.01], [1.794, -4.04, 0.6], [2.142, -4.941, -0.449], [1.818, -4.312, -1.607], [1.293, -3.086, -1.363], [-3.194, 5.081, 0.405], [-1.937, 4.739, 1.504], [-1.622, 5.852, 0.251], [-1.116, 2.638, 1.223], [0.06, 1.892, -1.243], [-1.538, 1.19, -1.167], [0.28, -0.79, -1.319], [0.423, -0.762, 2.098], [1.899, -4.175, 1.66], [2.574, -5.921, -0.356], [1.897, -4.588, -2.642]],
 "forces": [[-0.681, 0.7, -3.429], [-0.056, 0.102, -0.105], [0.015, -0.037, 0.004], [0.016, -0.04, 0.04], [0.017, 0.004, -0.018], [-0.004, 0.009, -0.024], [0.002, 0.0, 0.035], [0.007, -0.006, -0.017], [-0.015, 0.026, 0.001], [0.003, -0.006, 0.004], [0.012, -0.035, 0.007], [-0.008, 0.009, -0.011], [-0.007, 0.026, -0.003], [-0.004, 0.021, 0.01], [0.009, -0.018, -0.008], [0.016, 0.011, -0.064], [0.708, -0.748, 3.625], [-0.021, 0.002, -0.065], [0.002, 0.0, -0.011], [-0.014, -0.006, 0.016], [-0.002, 0.004, 0.001], [-0.001, 0.004, 0.007], [0.001, -0.001, 0.0], [0.002, -0.003, 0.007], [0.008, -0.015, 0.003], [-0.004, -0.003, -0.004]]}

C#CCC(=O)CO[N+](=O)[O-]:

{"atoms": ["C", "C", "C", "C", "O", "C", "O", "N", "O", "O", "H", "H", "H", "H", "H"],
 "positions": [[2.473, -1.917, 0.324], [1.281, -1.777, 0.427], [-0.163, -1.584, 0.525], [-0.684, -0.417, -0.3], [-1.77, -0.437, -0.812], [0.232, 0.79, -0.407], [-0.402, 1.883, -1.047], [-1.437, 2.441, -0.262], [-1.55, 2.035, 0.868], [-2.055, 3.278, -0.844], [3.522, -2.057, 0.239], [-0.517, -1.316, 1.875], [-0.704, -2.476, 0.215], [0.621, 1.063, 0.572], [1.072, 0.552, -1.058]],
 "forces": [[0.047, -0.009, -0.012], [-0.354, 0.082, 0.256], [-0.681, 0.693, 3.257], [0.041, 0.029, 0.439], [-0.075, -0.052, -0.083], [0.05, 0.0, -0.014], [-0.007, 0.0, -0.008], [0.002, -0.01, 0.008], [0.001, -0.002, -0.002], [-0.008, 0.013, -0.006], [0.01, 0.0, -0.009], [1.052, -0.787, -4.129], [-0.073, 0.045, 0.3], [-0.005, -0.007, 0.012], [0.001, 0.006, -0.013]]}

N#Cc1ccc(COC(=O)CCl)cc1:

{"atoms": ["N", "C", "C", "C", "C", "C", "C", "O", "C", "O", "C", "Cl", "C", "C", "H", "H", "H", "H", "H", "H", "H", "H"],
 "positions": [[-4.304, -2.041, -2.497], [-3.332, -1.79, -1.919], [-2.125, -1.482, -1.208], [-0.888, -1.718, -1.81], [0.274, -1.42, -1.116], [0.218, -0.887, 0.172], [1.489, -0.548, 0.891], [1.962, 0.765, 0.512], [1.425, 1.789, 1.198], [0.649, 1.677, 2.105], [1.951, 3.081, 0.614], [1.524, 4.479, 1.595], [-1.022, -0.654, 0.765], [-2.193, -0.95, 0.08], [-0.847, -2.134, -2.806], [1.236, -1.603, -1.577], [1.367, -0.574, 1.884], [2.293, -1.217, 0.597], [1.525, 3.207, -0.378], [3.031, 3.026, 0.523], [-1.066, -0.229, 1.757], [-3.156, -0.771, 0.534]],
 "forces": [[-0.026, -0.004, -0.013], [0.015, 0.0, 0.006], [0.004, 0.018, 0.017], [0.017, -0.012, -0.017], [-0.021, 0.01, 0.012], [0.002, -0.031, -0.092], [0.43, 0.079, -3.522], [0.038, 0.071, -0.076], [-0.004, -0.013, 0.018], [0.014, -0.019, -0.016], [-0.002, 0.001, 0.02], [-0.001, -0.003, -0.006], [0.001, -0.015, -0.03], [0.025, -0.004, 0.002], [-0.005, 0.002, 0.003], [0.003, -0.003, -0.004], [-0.47, -0.087, 3.728], [-0.001, -0.004, -0.054], [0.001, 0.002, -0.015], [0.001, -0.003, 0.003], [-0.004, 0.013, 0.023], [-0.014, 0.001, 0.012]]}

C=C(C)/C=C(/O)Cc1ccc(C#N)cc1:

{"atoms": ["C", "C", "C", "C", "C", "O", "C", "C", "C", "C", "C", "C", "N", "C", "C", "H", "H", "H", "H", "H", "H", "H", "H", "H", "H", "H", "H", "H"],
 "positions": [[1.292, -0.607, -1.989], [2.017, -1.396, -1.187], [2.931, -2.454, -1.738], [2.007, -1.276, 0.276], [0.929, -1.144, 1.064], [1.031, -1.036, 2.427], [-0.505, -1.159, 0.639], [-1.163, 0.203, 0.6], [-1.831, 0.616, -0.551], [-2.455, 1.854, -0.612], [-2.412, 2.701, 0.496], [-3.048, 3.985, 0.442], [-3.562, 5.023, 0.399], [-1.751, 2.297, 1.657], [-1.135, 1.057, 1.706], [0.687, 0.197, -1.596], [1.316, -0.738, -3.062], [3.951, -2.301, -1.38], [2.943, -2.439, -2.826], [2.621, -3.445, -1.403], [2.974, -1.358, 0.768], [2.147, -0.992, 2.714], [-1.041, -1.79, 1.351], [-0.576, -1.618, -0.345], [-1.86, -0.038, -1.413], [-2.97, 2.167, -1.508], [-1.726, 2.957, 2.512], [-0.624, 0.745, 2.605]],
 "forces": [[-0.011, 0.012, -0.018], [0.035, -0.012, -0.013], [0.004, -0.012, 0.027], [-0.074, -0.002, -0.082], [0.414, 0.005, 0.107], [4.645, 0.214, 1.371], [-0.068, 0.025, 0.042], [0.01, 0.003, 0.0], [-0.009, 0.025, 0.01], [0.004, -0.016, 0.001], [-0.003, 0.003, -0.022], [-0.03, 0.046, 0.004], [0.026, -0.047, -0.001], [-0.001, 0.005, -0.005], [-0.003, -0.024, -0.021], [-0.004, 0.005, 0.008], [0.002, -0.003, -0.004], [-0.012, 0.004, -0.01], [-0.001, -0.001, -0.009], [0.003, 0.007, -0.003], [-0.01, 0.003, 0.014], [-4.943, -0.219, -1.449], [-0.019, -0.013, 0.009], [0.027, -0.007, 0.016], [0.0, -0.004, -0.002], [-0.001, 0.007, 0.001], [0.002, 0.004, 0.013], [0.017, -0.006, 0.017]]}

CN(C)NC(=S)NCCO:

{"atoms": ["C", "N", "C", "N", "C", "S", "N", "C", "C", "O", "H", "H", "H", "H", "H", "H", "H", "H", "H", "H", "H", "H", "H"],
 "positions": [[-2.463, -0.716, -1.724], [-1.431, -0.571, -0.709], [-1.655, -1.462, 0.427], [-0.176, -0.84, -1.286], [0.915, -0.146, -0.832], [2.451, -0.747, -1.116], [0.627, 1.001, -0.213], [1.618, 1.828, 0.437], [1.81, 1.455, 1.902], [2.028, 0.074, 2.093], [-2.262, -0.024, -2.536], [-3.426, -0.481, -1.278], [-2.501, -1.737, -2.126], [-1.665, -2.515, 0.118], [-0.863, -1.314, 1.159], [-2.613, -1.22, 0.882], [0.033, -1.806, -1.513], [-0.358, 1.154, -0.046], [1.309, 2.871, 0.364], [2.55, 1.706, -0.109], [2.641, 2.049, 2.297], [0.739, 1.759, 2.59], [2.512, -0.27, 1.331]],
 "forces": [[0.025, 0.005, -0.044], [-0.011, -0.005, 0.018], [0.015, -0.007, 0.002], [0.036, 0.013, 0.011], [-0.034, -0.027, -0.031], [0.009, -0.001, 0.011], [0.036, 0.022, -0.011], [-0.235, 0.013, 0.14], [-2.64, 0.526, 1.654], [-0.138, 0.311, 0.13], [-0.004, -0.009, 0.008], [-0.014, 0.004, 0.008], [-0.003, 0.005, 0.01], [-0.003, 0.0, -0.003], [0.0, 0.008, -0.001], [-0.006, 0.003, 0.004], [-0.002, 0.003, 0.002], [-0.006, 0.008, 0.021], [0.006, -0.012, 0.004], [0.049, -0.029, 0.02], [-0.195, 0.024, 0.147], [3.132, -0.86, -2.011], [-0.012, 0.007, -0.091]]}

CS/C=C\C[N+](=O)[O-]:

{"atoms": ["C", "S", "C", "C", "C", "N", "O", "O", "H", "H", "H", "H", "H", "H", "H"],
 "positions": [[2.125, 2.159, 0.205], [1.714, 0.407, 0.116], [0.222, 0.511, -0.787], [-0.755, -0.401, -0.753], [-0.73, -1.602, 0.127], [-2.074, -1.813, 0.764], [-2.105, -1.98, 1.971], [-3.043, -1.824, 0.021], [3.095, 2.227, 0.692], [1.389, 2.7, 0.793], [2.197, 2.583, -0.793], [0.14, 1.358, -1.457], [-1.695, -0.281, -1.47], [-0.016, -1.514, 0.94], [-0.546, -2.519, -0.433]],
 "forces": [[0.0, 0.002, 0.024], [0.018, -0.004, 0.009], [-0.092, 0.027, -0.089], [-2.05, 0.301, -1.576], [-0.076, -0.011, -0.059], [-0.063, 0.001, -0.081], [0.005, -0.005, 0.043], [0.03, -0.014, 0.048], [-0.015, -0.002, -0.013], [0.001, -0.003, 0.004], [0.006, -0.006, -0.008], [0.015, -0.01, 0.008], [2.212, -0.303, 1.697], [0.003, 0.022, -0.007], [0.005, 0.005, -0.002]]}

NC/C=C/COO:

{"atoms": ["N", "C", "C", "C", "C", "O", "O", "H", "H", "H", "H", "H", "H", "H", "H", "H"],
 "positions": [[0.319, -2.387, -0.928], [-0.751, -1.435, -1.164], [-0.571, -0.034, -0.646], [0.499, 0.43, -0.002], [0.612, 1.841, 0.477], [0.701, 1.928, 1.897], [-0.611, 1.611, 2.416], [0.489, -2.494, 0.063], [1.183, -2.06, -1.339], [-0.929, -1.384, -2.24], [-1.67, -1.845, -0.739], [-1.399, 0.644, -0.832], [1.34, -0.221, 0.207], [1.547, 2.297, 0.149], [-0.158, 2.398, 0.158], [-0.533, 0.659, 2.551]],
 "forces": [[0.023, 0.003, 0.01], [-0.026, 0.015, 0.007], [-0.021, -0.018, -0.008], [0.113, -0.009, 0.033], [2.701, -1.999, 1.046], [0.065, -0.012, 0.121], [-0.01, 0.002, -0.023], [0.0, 0.003, -0.014], [-0.014, -0.006, 0.006], [0.001, -0.002, -0.011], [0.004, -0.003, 0.002], [-0.008, 0.0, -0.006], [-0.006, -0.015, -0.007], [0.052, -0.037, 0.013], [-2.873, 2.072, -1.169], [-0.004, 0.004, -0.001]]}